Computed conformers of CC#CCOC(=O)OCOC(C)=O (isolated molecules, atoms numbered as in the SMILES, hydrogens last, from a machine-learned potential, ±0.4 kJ/mol):

conformer	shape	ΔE (kJ/mol)
1	C3-C4-O5-C6 -81°; C4-O5-C6-O7 -5°; O5-C6-O8-C9 174°; C6-O8-C9-O10 -84°; O8-C9-O10-C11 -84°	0.0
2	C3-C4-O5-C6 80°; C4-O5-C6-O7 4°; O5-C6-O8-C9 177°; C6-O8-C9-O10 -81°; O8-C9-O10-C11 -85°	0.1
3	C3-C4-O5-C6 82°; C4-O5-C6-O7 4°; O5-C6-O8-C9 -175°; C6-O8-C9-O10 81°; O8-C9-O10-C11 -179°	3.2
4	C3-C4-O5-C6 -81°; C4-O5-C6-O7 -3°; O5-C6-O8-C9 -178°; C6-O8-C9-O10 79°; O8-C9-O10-C11 -175°	3.6
5	C3-C4-O5-C6 -177°; C4-O5-C6-O7 0°; O5-C6-O8-C9 178°; C6-O8-C9-O10 -81°; O8-C9-O10-C11 178°	4.0